# Computed isomers (isolated molecules, 298.15 K)

## C13H11NO (±0.2 kcal/mol)

isomer,relative enthalpy (kcal/mol)
N#Cc1ccc(/C=C\C=C\[C@H]2CO2)cc1,2.0
N#Cc1ccc(/C=C/C=C/[C@H]2CO2)cc1,0.0
N#Cc1ccc(/C=C\C=C/[C@H]2CO2)cc1,3.6
N#Cc1ccc(/C=C/C=C\[C@H]2CO2)cc1,1.2

## C4H8ClNOS (±0.4 kcal/mol)

isomer,relative enthalpy (kcal/mol)
N=C(CCCl)OCS,14.2
N=C(CS)OCCCl,15.1
CSCN(C=O)CCl,7.7
O=CN(CS)CCCl,7.1
CSCOC(=N)CCl,19.0
CC(=O)NCSCCl,0.0

## C14H11F3O (±0.8 kcal/mol)

isomer,relative enthalpy (kcal/mol)
COc1cccc(-c2ccc(C(F)(F)F)cc2)c1,9.5
Cc1ccc(-c2cccc(OC(F)(F)F)c2)cc1,0.0
COc1ccc(-c2cccc(C(F)(F)F)c2)cc1,9.6
FC(F)(F)c1ccc(-c2ccc(C3CC3)o2)cc1,30.8